Conformers (calculated, gas phase, atoms numbered as in the SMILES, hydrogens last, ±0.1 kcal/mol)

N/C=N/OC(=O)CCF

conformer: shape, ΔE (kcal/mol)
1: H10-N1-C2-N3 -154°; C2-N3-O4-C5 178°; N3-O4-C5-O6 179°; O4-C5-C7-C8 -179°; C5-C7-C8-F9 180°, 0.00
2: H10-N1-C2-N3 -151°; C2-N3-O4-C5 -155°; N3-O4-C5-O6 6°; O4-C5-C7-C8 -146°; C5-C7-C8-F9 71°, 0.07
3: H10-N1-C2-N3 14°; C2-N3-O4-C5 179°; N3-O4-C5-O6 0°; O4-C5-C7-C8 -180°; C5-C7-C8-F9 -179°, 0.19
4: H10-N1-C2-N3 14°; C2-N3-O4-C5 179°; N3-O4-C5-O6 178°; O4-C5-C7-C8 -171°; C5-C7-C8-F9 75°, 0.87
5: H10-N1-C2-N3 14°; C2-N3-O4-C5 133°; N3-O4-C5-O6 -6°; O4-C5-C7-C8 35°; C5-C7-C8-F9 61°, 0.97

N/C=N\OC(=O)CCF

1: H10-N1-C2-N3 -12°; C2-N3-O4-C5 180°; N3-O4-C5-O6 -179°; O4-C5-C7-C8 179°; C5-C7-C8-F9 -180°, 0.00
2: H10-N1-C2-N3 -12°; C2-N3-O4-C5 178°; N3-O4-C5-O6 177°; O4-C5-C7-C8 -171°; C5-C7-C8-F9 74°, 0.70
3: H10-N1-C2-N3 165°; C2-N3-O4-C5 -178°; N3-O4-C5-O6 -180°; O4-C5-C7-C8 -80°; C5-C7-C8-F9 -177°, 1.31
4: H10-N1-C2-N3 164°; C2-N3-O4-C5 -178°; N3-O4-C5-O6 1°; O4-C5-C7-C8 179°; C5-C7-C8-F9 -180°, 1.49
5: H10-N1-C2-N3 -16°; C2-N3-O4-C5 160°; N3-O4-C5-O6 -6°; O4-C5-C7-C8 135°; C5-C7-C8-F9 -70°, 1.50

N/C=N\OC(=O)CCc1ccccc1

1: H15-N1-C2-N3 17°; C2-N3-O4-C5 -133°; N3-O4-C5-O6 5°; O4-C5-C7-C8 -109°; C5-C7-C8-C9 59°, 0.00
2: H15-N1-C2-N3 -13°; C2-N3-O4-C5 180°; N3-O4-C5-O6 -179°; O4-C5-C7-C8 179°; C5-C7-C8-C9 180°, 1.09
3: H15-N1-C2-N3 12°; C2-N3-O4-C5 -177°; N3-O4-C5-O6 -178°; O4-C5-C7-C8 172°; C5-C7-C8-C9 -76°, 1.09
4: H15-N1-C2-N3 -166°; C2-N3-O4-C5 -177°; N3-O4-C5-O6 178°; O4-C5-C7-C8 -171°; C5-C7-C8-C9 77°, 1.11
5: H15-N1-C2-N3 12°; C2-N3-O4-C5 -178°; N3-O4-C5-O6 178°; O4-C5-C7-C8 -79°; C5-C7-C8-C9 180°, 1.63

N/C=N/OC(=O)COC(F)(F)F

1: H13-N1-C2-N3 14°; C2-N3-O4-C5 -179°; N3-O4-C5-O6 -179°; O4-C5-C7-O8 180°; C5-C7-O8-C9 -178°, 0.00
2: H13-N1-C2-N3 -14°; C2-N3-O4-C5 -149°; N3-O4-C5-O6 9°; O4-C5-C7-O8 -168°; C5-C7-O8-C9 92°, 0.51

N/C=N\OC(=O)COC(F)(F)F

1: H13-N1-C2-N3 -10°; C2-N3-O4-C5 178°; N3-O4-C5-O6 -180°; O4-C5-C7-O8 178°; C5-C7-O8-C9 98°, 0.00
2: H13-N1-C2-N3 -10°; C2-N3-O4-C5 -180°; N3-O4-C5-O6 -179°; O4-C5-C7-O8 180°; C5-C7-O8-C9 180°, 0.09
3: H13-N1-C2-N3 13°; C2-N3-O4-C5 -152°; N3-O4-C5-O6 4°; O4-C5-C7-O8 0°; C5-C7-O8-C9 -95°, 1.28

N/C=N/OC(=O)Cc1ccc([N+](=O)[O-])cc1

1: H17-N1-C2-N3 152°; C2-N3-O4-C5 169°; N3-O4-C5-O6 0°; O4-C5-C7-C8 101°; C5-C7-C8-C9 61°, 0.00
2: H17-N1-C2-N3 14°; C2-N3-O4-C5 168°; N3-O4-C5-O6 -179°; O4-C5-C7-C8 -76°; C5-C7-C8-C9 -53°, 0.04
3: H17-N1-C2-N3 -153°; C2-N3-O4-C5 173°; N3-O4-C5-O6 0°; O4-C5-C7-C8 96°; C5-C7-C8-C9 60°, 0.10